Calculated tautomeric equilibria (isolated molecules, 298.15 K, ±2 kJ/mol):

tautomer A: tautomer B | ΔH (A to B) (kJ/mol) | ΔG (A to B) (kJ/mol)
C#CCN(C)C(=O)CS(C)(=O)=O: C#CCN(C)C(O)=CS(C)(=O)=O | 53 | 57
Cc1nnccc1NCN: Cc1n[nH]ccc1=NCN | 27 | 26
CC(C)(C)C(CO)C(=O)NC[N+](=O)[O-]: CC(C)(C)C(CO)C(O)=NC=[N+]([O-])O | 83 | 84
CC(C)(C)C(CO)C(=O)NC[N+](=O)[O-]: CC(C)(C)C(CO)=C(O)NC=[N+]([O-])O | 162 | 161
CC(C)(C)C(CO)C(=O)NC[N+](=O)[O-]: CC(C)(C)C(CO)=C(O)NC[N+](=O)[O-] | 124 | 123
CC(C)(C)C(CO)C(=O)NC[N+](=O)[O-]: CC(C)(C)C(CO)C(=O)NC=[N+]([O-])O | 50 | 49
CC(=O)N1CCC(F)CC1: C=C(O)N1CCC(F)CC1 | 102 | 103
CN(C)C(N)C(=O)NCO: CN(C)C(N)C(O)=NCO | 62 | 63
CN(C)C(N)C(=O)NCO: CN(C)C(N)=C(O)NCO | 97 | 99
CN(C)C(N)C(=O)NCO: CN(C)C(=N)C(O)NCO | 67 | 64
C#Cc1nc(SC)n[nH]1: C#Cc1n[nH]c(SC)n1 | -1 | -2
C#Cc1nc(SC)n[nH]1: C#Cc1nnc(SC)[nH]1 | 19 | 19
CSc1ncc(C(C)=O)cn1: C=C(O)c1cnc(SC)nc1 | 49 | 51
CP(C)C1C=CC(CC(=O)O)C=C1: CP(C)C1C=CC(C=C(O)O)C=C1 | 102 | 101